# Isomers (computed, isolated molecules, 298.15 K)

## C16H28ClN4O2P (±1.4 kJ/mol)

isomer: relative enthalpy (kJ/mol)
- CC(=O)N[C@@H]1[C@@H](C#N)CCC[C@@]1([P@@](CN)CCl)C(C)(C)C/C=N/O: 0.0
- CC(=O)N[C@@H]1[C@@H](C#N)CCC[C@]1([P@](CN)CCl)C(C)(C)C/C=N\O: 5.5

## C6H4ClNO (±0.8 kJ/mol)

- C=C/C=C(\Cl)C(=O)C#N: 0.0
- C=C/C=C(/Cl)C(=O)C#N: 17.2

## C12H16N2 (±1 kJ/mol)

- c1ncc2c(n1)[C@@H]1CCCCCC[C@H]21: 0.0
- c1ncc2c(n1)[C@@H]1CCCCCC[C@@H]21: 4.0

## C11H21NS (±1 kJ/mol)

- C1CCS[C@@H]2CCNCC[C@H]2CC1: 0.0
- C1CCS[C@@H]2CCNCC[C@@H]2CC1: 0.2

## C5H9NO4S (±0.9 kJ/mol)

- COC(=O)/C=N/CS(C)(=O)=O: 0.0
- COC(=O)/C=N\CS(C)(=O)=O: 3.6

## C4H5N5O (±0.8 kJ/mol)

- O/N=C\Nc1cnncn1: 0.0
- O/N=C/Nc1cnncn1: 15.8

## C14H12BrN5O2 (±4 kJ/mol)

- CO[C@@H]1c2ccc(C#N)cc2C[C@@H](C(=O)c2nn[nH]n2)[C@H]1Br: 0.0
- NCc1ccc2cc3nncc(C(=O)O)c3c(NN)c2c1Br: 7.0

## C14H24S (±1 kJ/mol)

- C1CCC[C@@H]2[C@@H](CC1)CC[C@@H]1SCC[C@@H]21: 0.0
- C1CCC[C@@H]2[C@H](CC1)CC[C@@H]1SCC[C@@H]21: 3.9
- C1CCC[C@@H]2[C@@H](CC1)CC[C@H]1SCC[C@@H]21: 6.0
- C1CCC[C@@H]2[C@@H](CC1)CC[C@H]1SCC[C@H]21: 28.6